**Calculated conformers (isolated molecules, atoms numbered as in the SMILES, hydrogens last, ±0.1 kcal/mol)**

O=P(O)(O)OC[C@H](O)OC(F)(F)F

conformer	shape	ΔE (kcal/mol)
1	O1-P2-O3-H14 -60°; O1-P2-O4-H15 22°; O1-P2-O5-C6 18°; P2-O5-C6-C7 76°; O5-C6-C7-O8 -54°; hydrogen bond O3-H···O8 2.24 Å; hydrogen bond O8-H···O1 2.10 Å	0.00
2	O1-P2-O3-H14 77°; O1-P2-O4-H15 -18°; O1-P2-O5-C6 -16°; P2-O5-C6-C7 -55°; O5-C6-C7-O8 89°; hydrogen bond O3-H···O9 2.18 Å; hydrogen bond O8-H···O1 1.77 Å	0.72
3	O1-P2-O3-H14 -46°; O1-P2-O4-H15 -29°; O1-P2-O5-C6 -28°; P2-O5-C6-C7 95°; O5-C6-C7-O8 -51°; hydrogen bond O8-H···O1 1.91 Å	0.89
4	O1-P2-O3-H14 -52°; O1-P2-O4-H15 -24°; O1-P2-O5-C6 -29°; P2-O5-C6-C7 81°; O5-C6-C7-O8 177°	2.93
5	O1-P2-O3-H14 -35°; O1-P2-O4-H15 -29°; O1-P2-O5-C6 -35°; P2-O5-C6-C7 -110°; O5-C6-C7-O8 60°	3.73

O=P(O)(O)OC[C@H](O)c1ccco1

conformer	shape	ΔE (kcal/mol)
1	O1-P2-O3-H14 21°; O1-P2-O4-H15 -62°; O1-P2-O5-C6 24°; P2-O5-C6-C7 78°; O5-C6-C7-O8 -56°; hydrogen bond O4-H···O8 2.04 Å	0.00
2	O1-P2-O3-H14 -163°; O1-P2-O4-H15 -61°; O1-P2-O5-C6 23°; P2-O5-C6-C7 78°; O5-C6-C7-O8 -55°; hydrogen bond O4-H···O8 2.04 Å	0.65
3	O1-P2-O3-H14 62°; O1-P2-O4-H15 -23°; O1-P2-O5-C6 -27°; P2-O5-C6-C7 -74°; O5-C6-C7-O8 57°; hydrogen bond O3-H···O8 2.05 Å; hydrogen bond O8-H···O1 2.27 Å	0.91
4	O1-P2-O3-H14 -12°; O1-P2-O4-H15 -172°; O1-P2-O5-C6 -65°; P2-O5-C6-C7 72°; O5-C6-C7-O8 -77°; hydrogen bond O8-H···O1 1.87 Å	1.69